**Tautomeric equilibria (calculated, isolated molecules, 298.15 K, ±0.4 kcal/mol)**

tautomer A: tautomer B, ΔH (A to B) (kcal/mol), ΔG (A to B) (kcal/mol)
- C=C(O)OCSCN: CC(=O)OCSCN, -25.8, -27.2